Isomers of C9H13N, computed (gas phase, 298.15 K, machine-learned potential, ±0.009 eV)

isomer,relative enthalpy (eV)
C=CC/C=C/C=N\C(=C)C,0.111
C=CC/C=C\C=N/C(=C)C,0.203
C=CC/C=C\C=N\C(=C)C,0.082
C=CC/C=C/C=N/C(=C)C,0.000